**Effects of one substituent, calculated (isolated molecules, 298.15 K)**

Addition of hydrogen cyanide to the carbonyl group with C#N (±0.04 eV):

| substituent | molecule | product | reaction enthalpy (eV) |
| --- | --- | --- | --- |
| methylsulfonyl | CC(C)(C)CC(=O)c1cccc(S(C)(=O)=O)c1 | CC(C)(C)CC(O)(C#N)c1cccc(S(C)(=O)=O)c1 | -0.267 |
| ethynyl | C#Cc1cccc(C(=O)CC(C)(C)C)c1 | C#Cc1cccc(C(O)(C#N)CC(C)(C)C)c1 | -0.277 |
| isopropyl | CC(C)c1cccc(C(=O)CC(C)(C)C)c1 | CC(C)c1cccc(C(O)(C#N)CC(C)(C)C)c1 | -0.296 |
| amino | CC(C)(C)CC(=O)c1cccc(N)c1 | CC(C)(C)CC(O)(C#N)c1cccc(N)c1 | -0.288 |
| chloro | CC(C)(C)CC(=O)c1cccc(Cl)c1 | CC(C)(C)CC(O)(C#N)c1cccc(Cl)c1 | -0.279 |
| tert-butyl | CC(C)(C)CC(=O)c1cccc(C(C)(C)C)c1 | CC(C)(C)CC(O)(C#N)c1cccc(C(C)(C)C)c1 | -0.296 |
| acetoxy | CC(=O)Oc1cccc(C(=O)CC(C)(C)C)c1 | CC(=O)Oc1cccc(C(O)(C#N)CC(C)(C)C)c1 | -0.277 |
| bromo | CC(C)(C)CC(=O)c1cccc(Br)c1 | CC(C)(C)CC(O)(C#N)c1cccc(Br)c1 | -0.280 |

Proton affinity (±0.019 eV):

| substituent | molecule | product | proton affinity (eV) |
| --- | --- | --- | --- |
| methoxy | C=CCOCOC | C=CC[OH+]COC | 8.453 |
| cyclopropyl | C=CCOCC1CC1 | C=CC[OH+]CC1CC1 | 8.772 |
| cyano | C=CCOCC#N | C=CC[OH+]CC#N | 7.819 |
| hydroxymethyl | C=CCOCCO | C=CC[OH+]CCO | 8.780 |
| isopropyl | C=CCOCC(C)C | C=CC[OH+]CC(C)C | 8.661 |
| tert-butyl | C=CCOCC(C)(C)C | C=CC[OH+]CC(C)(C)C | 8.716 |
| H | C=CCOC | C=CC[OH+]C | 8.433 |
| methoxycarbonyl | C=CCOCC(=O)OC | C=CC[OH+]CC(=O)OC | 8.752 |